Bonds broken and formed (calculated, isolated molecules, 298.15 K, bond dissociation enthalpies in kJ/mol, from a machine-learned potential, ±3 kJ/mol)

CCCNS(=O)(=O)c1cccc(OC(C)=O)c1 + Br → CC(=O)Oc1cccc(S(=O)(=O)NCBr)c1 + CC: ΔH 23.5 kJ/mol
  broken: C-C in CCCNS(=O)(=O)c1cccc(OC(C)=O)c1 357.9, Br-H in Br 364.7
  formed: C-Br in CC(=O)Oc1cccc(S(=O)(=O)NCBr)c1 276.3, C-H in CC 422.8

O=C(O)c1ncccc1Cl + CCl → Cc1ncccc1Cl + O=C(O)Cl: ΔH -16.2 kJ/mol
  broken: C-C in O=C(O)c1ncccc1Cl 411.7, C-Cl in CCl 349.7
  formed: C-C in Cc1ncccc1Cl 425.6, C-Cl in O=C(O)Cl 352.0